Calculated reaction thermochemistry (isolated molecules, 298.15 K, from a machine-learned potential, ±3 kJ/mol):

reaction                                                                             heat of reaction (kJ/mol)  ΔG (kJ/mol)  log10 K
NC(CC(F)(F)F)CC(F)(F)F + methane (C) -> CCC(N)CC(F)(F)F + fluoroform (FC(F)F)        35                         26           -4.6
NC(CC1CC1)C[N+](=O)[O-] + methane (C) -> CC(N)CC1CC1 + nitromethane (C[N+](=O)[O-])  18                         7            -1.3
NC(CC=O)CC=O + hydrogen peroxide (OO) -> NC(CC=O)CC(=O)O + water (O)                 -376                       -367         64.4